Bonds broken and formed, computed (gas phase, 298.15 K, bond dissociation enthalpies in kJ/mol, ±2 kJ/mol):

CCc1cnc([N+](=O)[O-])cn1 + CCl (chloromethane) → C[N+](=O)[O-] (nitromethane) + CCc1cnc(Cl)cn1; broken N-C in CCc1cnc([N+](=O)[O-])cn1 272.4, C-Cl in CCl (chloromethane) 349.7; formed N-C in C[N+](=O)[O-] (nitromethane) 253.2, C-Cl in CCc1cnc(Cl)cn1 387.2; ΔH 622.1 - 640.4 = -18.3 kJ/mol